Calculated geometry and vibrations (gas phase, Å, at the energy minimum)

**c1ccc(OC[C@@H]2NC[C@@H]3NCC[C@H]32)nc1, C12H17N3O**

33
c1ccc(OC[C@@H]2NC[C@@H]3NCC[C@H]32)nc1 C12H17N3O
H -1.401 2.226 -2.223
C 1.358 0.297 4.616
H 1.414 -1.799 -0.545
C -0.859 1.138 4.399
H 0.529 1.514 -1.235
H 0.055 -1.815 -4.442
N -1.515 1.285 -1.880
H -0.891 -1.165 -1.122
C 0.977 -2.307 -2.648
C 1.432 0.243 3.241
C 1.210 -1.300 -1.489
H -0.990 2.039 0.675
N -0.157 -1.765 -3.457
H -1.588 0.381 0.640
H -2.476 -0.374 -2.812
C -0.730 1.014 0.414
C -0.350 0.889 -1.041
H 1.880 -2.430 -3.249
N -0.810 1.092 3.056
H 0.086 0.815 6.292
C -1.664 0.328 -3.010
H -1.788 1.501 4.819
H 2.312 -0.102 2.719
C 0.184 0.757 5.218
H 2.047 -0.636 -1.713
O 0.411 0.592 1.169
H 0.701 -3.288 -2.262
C -0.092 -0.525 -1.515
H 0.428 0.285 -3.410
H 2.201 -0.012 5.218
C -0.335 -0.399 -3.001
H -1.887 0.864 -3.931
C 0.309 0.656 2.510

Frequencies (harmonic, cm-1): 28, 36, 54, 88, 90, 144, 194, 213, 234, 266, 286, 383, 419, 472, 491, 526, 533, 567, 600, 622, 630, 661, 749, 754, 794, 810, 855, 875, 878, 898, 925, 944, 964, 980, 992, 1004, 1004, 1014, 1048, 1052, 1065, 1080, 1102, 1123, 1128, 1159, 1170, 1173, 1181, 1193, 1215, 1239, 1255, 1275, 1289, 1291, 1305, 1316, 1330, 1339, 1345, 1357, 1376, 1403, 1420, 1434, 1442, 1451, 1472, 1504, 1508, 1518, 1524, 1531, 1621, 1649, 2920, 2999, 3015, 3036, 3045, 3055, 3059, 3078, 3102, 3112, 3125, 3179, 3192, 3215, 3220, 3555, 3575
Zero-point energy: 749.7 kJ/mol
Entropy at 298.15 K (vibrations below 60 cm^-1 counted as 60): 492.6 J/(mol K)
Rotational constants (GHz): 1.314, 0.245, 0.215

**c1ccc(OCc2cccc3c2CCC3)nc1, C15H15NO**

32
c1ccc(OCc2cccc3c2CCC3)nc1 C15H15NO
H -3.514 -2.243 -0.966
C 3.007 1.996 0.682
C -3.077 -1.240 -0.960
H -3.673 -0.620 -1.627
H -0.551 2.657 1.842
H -2.999 0.406 0.428
C -1.074 -1.395 -2.628
C 0.575 -1.329 -0.348
C 1.484 -1.306 0.849
H 3.998 1.726 0.351
H -3.846 -0.989 1.091
C -3.005 -0.684 0.472
H -1.750 -2.143 1.498
H 0.966 4.581 1.454
C 0.468 2.501 1.512
N 0.828 1.218 1.334
C -1.650 -1.164 1.020
H 2.068 -2.222 0.906
H 0.763 -1.497 -3.740
C 1.125 -1.411 -1.630
C -0.809 -1.274 -0.226
C 2.063 0.989 0.930
C 1.312 3.571 1.298
C 2.616 3.303 0.872
H -1.706 -1.417 -3.507
C -1.626 -1.310 -1.360
H 3.312 4.110 0.691
H 0.919 -1.180 1.769
H -1.221 -0.477 1.747
C 0.313 -1.441 -2.758
O 2.482 -0.280 0.745
H 2.202 -1.435 -1.741

Frequencies (harmonic, cm-1): 29, 33, 52, 119, 147, 157, 190, 222, 262, 308, 311, 419, 436, 470, 497, 505, 526, 537, 585, 606, 629, 643, 701, 743, 750, 793, 798, 827, 831, 870, 879, 896, 920, 932, 953, 978, 987, 1005, 1006, 1021, 1028, 1045, 1063, 1066, 1090, 1122, 1155, 1160, 1176, 1196, 1201, 1251, 1263, 1268, 1287, 1299, 1306, 1317, 1327, 1344, 1348, 1364, 1406, 1468, 1482, 1486, 1492, 1495, 1508, 1514, 1519, 1622, 1644, 1648, 1651, 3022, 3027, 3050, 3079, 3092, 3101, 3113, 3135, 3172, 3172, 3180, 3193, 3198, 3216, 3221
Zero-point energy: 700.7 kJ/mol
Entropy at 298.15 K (vibrations below 60 cm^-1 counted as 60): 484.6 J/(mol K)
Rotational constants (GHz): 0.813, 0.337, 0.290